Calculated conformers (isolated molecules, atoms numbered as in the SMILES, hydrogens last, ±0.4 kJ/mol)

**[SiH3][SiH2]CCc1ccccc1**

conformer,shape,relative energy (kJ/mol)
1,Si1-Si2-C3-C4 78°; Si2-C3-C4-C5 -58°; C3-C4-C5-C6 -63°,0.0
2,Si1-Si2-C3-C4 -57°; Si2-C3-C4-C5 -60°; C3-C4-C5-C6 -68°,4.0
3,Si1-Si2-C3-C4 63°; Si2-C3-C4-C5 -179°; C3-C4-C5-C6 -85°,4.8
4,Si1-Si2-C3-C4 -180°; Si2-C3-C4-C5 -180°; C3-C4-C5-C6 -89°,4.9

**CCOCOCSC**

conformer,shape,relative energy (kJ/mol)
1,C1-C2-O3-C4 -179°; C2-O3-C4-O5 -67°; O3-C4-O5-C6 -66°; C4-O5-C6-S7 -180°; O5-C6-S7-C8 66°,0.0
2,C1-C2-O3-C4 176°; C2-O3-C4-O5 67°; O3-C4-O5-C6 67°; C4-O5-C6-S7 -177°; O5-C6-S7-C8 69°,1.0
3,C1-C2-O3-C4 179°; C2-O3-C4-O5 172°; O3-C4-O5-C6 -65°; C4-O5-C6-S7 -69°; O5-C6-S7-C8 -65°,2.6
4,C1-C2-O3-C4 82°; C2-O3-C4-O5 69°; O3-C4-O5-C6 67°; C4-O5-C6-S7 180°; O5-C6-S7-C8 69°,5.7
5,C1-C2-O3-C4 83°; C2-O3-C4-O5 -78°; O3-C4-O5-C6 -69°; C4-O5-C6-S7 -174°; O5-C6-S7-C8 -71°,6.2

**CC(=O)N1CC[C@H](Br)C1**

conformer,shape,relative energy (kJ/mol)
1,C1-C2-N4-C5 0°,0.0
2,C1-C2-N4-C5 179°,3.4
3,C1-C2-N4-C5 0°,4.6